**Computed geometry and vibrations (isolated molecules, Å, at the energy minimum)**

CC(C)(CC(N)=O)C(=O)O, C6H11NO3:

21
CC(C)(CC(N)=O)C(=O)O
O 0.6451 2.8507 -0.2389
O -1.3046 -1.9552 -0.8961
N -1.4147 2.2179 0.4444
H 1.1183 -2.5014 -0.0498
H 2.2544 -1.2765 0.5300
H 0.9454 -1.8302 1.5805
C 1.2141 -1.5984 0.5497
H 1.5336 0.9305 1.0633
H -1.8279 3.0174 0.0006
C -0.0775 2.0396 0.3130
O -1.9705 -0.6239 0.7617
H 0.7654 -1.0513 -2.0542
H 1.7621 0.2768 -1.4296
H 0.0015 0.5425 1.8635
H -2.2214 -2.2370 -0.7847
C 0.7608 -0.1512 -1.4443
H -1.9926 1.4740 0.7936
C 0.3328 -0.4731 -0.0112
C -1.0949 -0.9852 0.0110
C 0.4720 0.7537 0.9035
H 0.0988 0.5801 -1.9060

Harmonic vibrations (cm^-1): 41, 49, 125, 178, 213, 237, 267, 273, 323, 331, 364, 378, 436, 503, 555, 585, 611, 639, 719, 780, 792, 883, 896, 945, 970, 1008, 1046, 1106, 1156, 1177, 1199, 1274, 1290, 1338, 1382, 1403, 1405, 1434, 1478, 1490, 1498, 1508, 1524, 1629, 1758, 1789, 3040, 3050, 3070, 3119, 3127, 3130, 3134, 3143, 3581, 3725, 3769
Zero-point energy: 459.8 kJ/mol
Entropy at 298.15 K (vibrations below 60 cm^-1 counted as 60): 425.1 J/(mol K)
Rotational constants (GHz): 1.959, 1.058, 0.868

O=CC[C@@H](CBr)OC(F)(F)F, C5H6BrF3O2:

17
O=CC[C@@H](CBr)OC(F)(F)F
H 1.4463 0.8511 -1.1120
F -0.6572 2.7129 0.3925
H -0.9509 0.4617 -0.5050
C -0.6784 -1.3195 0.5834
O -0.3303 -1.2342 -2.4830
C -0.1357 -0.0146 0.0426
F -1.8067 1.4412 1.6809
O 0.2664 0.8323 1.1400
C 1.0673 -0.1440 -0.8668
F -0.0943 2.4954 2.4615
H 1.6320 -0.9914 -2.8283
C 0.7679 -0.8490 -2.1587
Br 0.6588 -2.3500 1.5411
C -0.5584 1.8480 1.4118
H -1.4784 -1.1331 1.2909
H -1.0288 -1.9409 -0.2326
H 1.8805 -0.6659 -0.3583

Harmonic vibrations (cm^-1): 22, 39, 56, 85, 133, 160, 208, 223, 277, 339, 448, 466, 508, 579, 630, 653, 683, 714, 753, 850, 905, 934, 960, 1048, 1076, 1148, 1180, 1201, 1241, 1264, 1305, 1328, 1339, 1382, 1419, 1427, 1460, 1478, 1776, 2956, 3049, 3074, 3094, 3122, 3193
Zero-point energy: 300.2 kJ/mol
Entropy at 298.15 K (vibrations below 60 cm^-1 counted as 60): 455.4 J/(mol K)
Rotational constants (GHz): 0.937, 0.514, 0.377

CCO[C@@H]1CCO[C@@H](Br)[C@@H](Cl)CO1, C8H14BrClO3:

27
CCO[C@@H]1CCO[C@@H](Br)[C@@H](Cl)CO1
H 3.3873 1.0512 -0.6006
C -0.7140 0.5319 1.2482
H -3.6812 -1.8020 -2.1216
C 1.7284 0.8370 2.1844
H -2.6983 -2.4220 -0.7904
C 0.4725 -0.0285 2.0267
C 1.5523 -0.0497 -0.8643
H -1.4273 -0.2807 1.1002
H 1.6262 -1.0029 -0.3424
C -2.6619 -1.9340 -1.7624
O -0.3923 1.1584 0.0265
C 2.4012 0.9975 -0.1487
H -1.9204 -0.0987 -2.6270
H -1.1801 1.3080 1.8494
H 2.2149 0.5731 3.1164
H -0.0307 0.9889 -1.8977
H 1.9415 1.9858 -0.1923
C 0.0896 0.3433 -1.0219
Br 1.2558 2.7384 2.4596
C -1.9718 -0.5979 -1.6545
H -2.1296 -2.5833 -2.4543
Cl -0.1563 -0.4209 3.6549
H 1.9506 -0.2198 -1.8648
H -2.5000 0.0655 -0.9661
O -0.6462 -0.8272 -1.1819
H 0.8055 -0.9773 1.6125
O 2.6841 0.6660 1.2120

Harmonic vibrations (cm^-1): 29, 50, 83, 106, 111, 148, 192, 208, 233, 259, 278, 284, 320, 354, 407, 411, 447, 487, 531, 578, 656, 691, 777, 821, 859, 877, 897, 910, 981, 1038, 1047, 1055, 1084, 1103, 1124, 1132, 1156, 1165, 1191, 1198, 1238, 1251, 1272, 1306, 1317, 1323, 1356, 1369, 1389, 1398, 1414, 1420, 1425, 1433, 1448, 1489, 1491, 1494, 1505, 1509, 1537, 3013, 3021, 3051, 3058, 3061, 3064, 3064, 3105, 3118, 3132, 3133, 3137, 3138, 3147
Zero-point energy: 585.6 kJ/mol
Entropy at 298.15 K (vibrations below 60 cm^-1 counted as 60): 494.2 J/(mol K)
Rotational constants (GHz): 0.778, 0.329, 0.284

CCO[C@@H]1CCO[C@H](Br)[C@H](Cl)CO1, C8H14BrClO3:

27
CCO[C@@H]1CCO[C@H](Br)[C@H](Cl)CO1
C 0.3330 -1.6584 -2.1035
H 0.3011 2.7018 -2.3009
Br 2.0927 -0.6240 -4.1296
H 1.8591 -0.2140 -1.7148
H -2.0665 0.4053 3.8258
C -0.5020 -0.2887 2.5351
C -0.1595 0.5231 0.3600
H 1.5796 1.8175 -1.4657
C 0.5154 1.8081 -1.7190
C -0.3441 1.7768 -0.4705
Cl -1.0838 -1.8855 -3.1473
H 0.9920 -2.5062 -2.2812
H -1.0434 -1.1702 2.1860
H -0.8763 -0.6359 4.6158
C -0.0693 -1.6736 -0.6301
H 0.5650 -0.5394 2.5822
H 0.9068 0.2577 0.4590
H -0.4662 1.0391 4.2222
H -0.0922 2.6392 0.1477
O 0.2357 0.6976 -2.5689
O -0.6882 0.7806 1.6185
H -0.6639 -2.5678 -0.4470
C 1.0724 -0.3770 -2.4537
O -0.8396 -0.5677 -0.2319
H 0.8481 -1.7418 -0.0325
C -1.0084 0.1589 3.8833
H -1.3975 1.8443 -0.7391

Harmonic vibrations (cm^-1): 32, 67, 76, 92, 94, 139, 176, 199, 207, 241, 256, 278, 319, 372, 391, 413, 465, 490, 519, 618, 652, 718, 799, 828, 866, 897, 910, 924, 948, 987, 1042, 1074, 1079, 1112, 1137, 1144, 1166, 1182, 1194, 1211, 1235, 1256, 1270, 1296, 1306, 1306, 1342, 1352, 1383, 1389, 1407, 1419, 1421, 1431, 1449, 1470, 1491, 1493, 1510, 1515, 1533, 2926, 2986, 2996, 3024, 3052, 3059, 3060, 3064, 3096, 3102, 3113, 3124, 3132, 3138
Zero-point energy: 583.0 kJ/mol
Entropy at 298.15 K (vibrations below 60 cm^-1 counted as 60): 500.2 J/(mol K)
Rotational constants (GHz): 1.009, 0.253, 0.229

CC(=O)O[C@@H]1O[C@@H]1F, C4H5FO3:

13
CC(=O)O[C@@H]1O[C@@H]1F
H 0.1128 -1.6198 -1.0892
H 1.7998 1.9055 0.5921
H -1.1024 -3.1273 0.7524
H 1.3256 2.8013 -0.8800
C 0.9888 2.1363 -0.0936
O -1.7653 -1.3239 -0.1372
F -1.0936 -1.6064 2.0633
H 0.1952 2.6124 0.4795
C 0.4545 0.8801 -0.7009
C -0.3439 -1.2336 -0.1905
C -1.0252 -2.0500 0.7946
O 0.2533 0.6736 -1.8633
O 0.2001 -0.0482 0.2728

Harmonic vibrations (cm^-1): 48, 83, 109, 140, 255, 374, 457, 556, 602, 615, 666, 837, 881, 934, 1015, 1073, 1101, 1124, 1172, 1187, 1254, 1319, 1379, 1413, 1480, 1486, 1512, 1829, 3069, 3146, 3187, 3189, 3207
Zero-point energy: 243.4 kJ/mol
Entropy at 298.15 K (vibrations below 60 cm^-1 counted as 60): 373.1 J/(mol K)
Rotational constants (GHz): 4.708, 1.285, 1.081

CC(=O)O[C@@H]1O[C@H]1F, C4H5FO3:

13
CC(=O)O[C@@H]1O[C@H]1F
H 1.0181 -3.0296 0.5897
C 0.1160 1.2293 -0.2171
O -0.4391 1.9780 0.8612
F -0.6614 3.3864 -0.9623
H -1.9753 1.9029 -0.5935
O -0.2239 -0.1148 -0.2460
O 1.7494 -0.5678 0.7477
C 0.2278 -2.3701 0.2520
H 1.1461 1.4514 -0.4505
H -0.0779 -2.6238 -0.7599
H -0.6424 -2.4721 0.8975
C -0.9465 2.1863 -0.4202
C 0.7090 -0.9562 0.3015

Harmonic vibrations (cm^-1): 51, 73, 100, 140, 294, 362, 376, 529, 569, 605, 677, 838, 899, 990, 1009, 1073, 1107, 1124, 1153, 1187, 1251, 1302, 1357, 1412, 1480, 1487, 1522, 1833, 3070, 3146, 3188, 3194, 3214
Zero-point energy: 242.9 kJ/mol
Entropy at 298.15 K (vibrations below 60 cm^-1 counted as 60): 375.7 J/(mol K)
Rotational constants (GHz): 6.389, 1.032, 0.973